Conformers of CN[C@@H]1C[C@H](C[C@@H](Cc2cnccn2)N(C)C)c2onnc21, computed (gas phase, atoms numbered as in the SMILES, hydrogens last, ±0.1 kcal/mol)

conformer: shape | ΔE (kcal/mol)
1: C1-N2-C3-C4 -176°; C4-C5-C6-C7 -179°; C5-C6-C7-C8 177°; C6-C7-C8-C9 -69°; C7-C8-C9-C10 111° | 0.00
2: C1-N2-C3-C4 76°; C4-C5-C6-C7 -180°; C5-C6-C7-C8 175°; C6-C7-C8-C9 -70°; C7-C8-C9-C10 113° | 0.63
3: C1-N2-C3-C4 -74°; C4-C5-C6-C7 80°; C5-C6-C7-C8 172°; C6-C7-C8-C9 -70°; C7-C8-C9-C10 115° | 1.82
4: C1-N2-C3-C4 -180°; C4-C5-C6-C7 -176°; C5-C6-C7-C8 175°; C6-C7-C8-C9 -170°; C7-C8-C9-C10 -97° | 2.38